Isomers (computed, gas phase, 298.15 K):

C15H29NS (±0.3 kcal/mol)

isomer	enthalpy above the lowest of these (kcal/mol)
CC(C)[C@]12CCCCC[C@H]1CCC[C@H](CN)S2	3.1
CC(C)[C@]12CCCCC[C@@H]1CCC[C@@H](CN)S2	2.6
CC(C)[C@]12CCCCC[C@@H]1CCC[C@H](CN)S2	1.6
CC(C)[C@]12CCCCC[C@H]1CCC[C@@H](CN)S2	0.0

C13H25N3O3S (±0.9 kcal/mol)

isomer	enthalpy above the lowest of these (kcal/mol)
CO[C@H]1C[C@H]1S(=O)(=O)N[C@@H]1CCN[C@@H]2CNCC[C@@H]2C1	68.9
C[C@](CCO)([C@H](O[C@@H]1CN1)C(N)=O)N1CCCCSC1	60.3
CS(=O)(=O)[C@]12CCCC[C@]13[C@H](NN)CCO[C@@H]3NCC2	60.0
OCC[C@H]1O[C@H](CN[C@@H]2CNC[C@H]2O)[C@H]2SCNC[C@H]21	47.2
NS(=O)(=O)[C@H]1NCO[C@H]1CN[C@@H]1CC[C@H]2CCC[C@H]2C1	31.4
C[C@@H](C(N)=O)[C@]12CCN[C@H]1CC[C@@H]([C@@H](C)S(N)(=O)=O)C2	0.0